## Calculated reaction enthalpies from bond strengths (gas phase, 298.15 K, bond dissociation enthalpies in kJ/mol, ±2 kJ/mol)

COC(=O)CC(O)CC(F)(F)F + F (hydrogen fluoride) -> COC(=O)CC(O)F + CC(F)(F)F
Broken: C-C in COC(=O)CC(O)CC(F)(F)F 371, F-H in F (hydrogen fluoride) 570
Formed: C-F in COC(=O)CC(O)F 492, C-H in CC(F)(F)F 444
ΔH = 941 - 936 = 5 kJ/mol